Computed bond lengths and angles (isolated molecules, atoms numbered as in the SMILES, hydrogens last)

**CC(C)CC(C)(C)C(N)=O**

bond    length (Å)
C1-C2   1.525
C2-C3   1.525
C2-C4   1.529
C4-C5   1.537
C5-C6   1.527
C5-C7   1.535
C5-C8   1.532
C8-N9   1.360
C8=O10  1.217
C1-H11  1.090
C1-H12  1.091
C1-H13  1.091
C2-H14  1.094
C3-H15  1.092
C3-H16  1.090
C3-H17  1.090
C4-H18  1.092
C4-H19  1.095
C6-H20  1.090
C6-H21  1.092
C6-H22  1.090
C7-H23  1.088
C7-H24  1.090
C7-H25  1.091
N9-H26  1.000
N9-H27  1.003

angle      value (degrees)
C1-C2-C3   110.0
C1-C2-C4   113.2
C3-C2-C4   108.9
C2-C4-C5   117.7
C4-C5-C6   111.1
C4-C5-C7   108.0
C4-C5-C8   109.6
C6-C5-C7   109.0
C6-C5-C8   113.8
C7-C5-C8   104.9
C5-C8-N9   117.1
C5-C8-O10  121.5
N9-C8-O10  121.2

**CC(C)CC(C)(C)Cc1ccccc1**

bond     length (Å)
C1-C2    1.526
C2-C3    1.527
C2-C4    1.537
C4-C5    1.538
C5-C6    1.529
C5-C7    1.528
C5-C8    1.548
C8-C9    1.504
C9:C10   1.396
C10:C11  1.391
C11:C12  1.390
C12:C13  1.391
C13:C14  1.391
C14:C9   1.396
C1-H15   1.092
C1-H16   1.091
C1-H17   1.090
C2-H18   1.095
C3-H19   1.087
C3-H20   1.091
C3-H21   1.092
C4-H22   1.096
C4-H23   1.093
C6-H24   1.091
C6-H25   1.092
C6-H26   1.090
C7-H27   1.091
C7-H28   1.090
C7-H29   1.091
C8-H30   1.093
C8-H31   1.092
C10-H32  1.083
C11-H33  1.081
C12-H34  1.081
C13-H35  1.081
C14-H36  1.082

angle       value (degrees)
C1-C2-C3    108.8
C1-C2-C4    109.9
C3-C2-C4    112.5
C2-C4-C5    118.5
C4-C5-C6    107.3
C4-C5-C7    112.3
C4-C5-C8    111.9
C6-C5-C7    108.3
C6-C5-C8    110.0
C7-C5-C8    107.0
C5-C8-C9    116.1
C8-C9-C10   120.6
C8-C9-C14   121.3
C10-C9-C14  118.1

**CC(C)CC(C)(C)Cl**

bond    length (Å)
C1-C2   1.526
C2-C3   1.525
C2-C4   1.535
C4-C5   1.527
C5-C6   1.518
C5-C7   1.517
C5-Cl8  1.821
C1-H9   1.092
C1-H10  1.090
C1-H11  1.089
C2-H12  1.093
C3-H13  1.090
C3-H14  1.090
C3-H15  1.092
C4-H16  1.092
C4-H17  1.096
C6-H18  1.088
C6-H19  1.091
C6-H20  1.088
C7-H21  1.088
C7-H22  1.092
C7-H23  1.087

angle      value (degrees)
C1-C2-C3   109.7
C1-C2-C4   112.0
C3-C2-C4   110.1
C2-C4-C5   116.8
C4-C5-C6   110.2
C4-C5-C7   113.9
C4-C5-Cl8  107.6
C6-C5-C7   110.9
C6-C5-Cl8  106.8
C7-C5-Cl8  107.1

**CC(C)CC(C)(C)F**

bond    length (Å)
C1-C2   1.525
C2-C3   1.525
C2-C4   1.528
C4-C5   1.524
C5-C6   1.515
C5-C7   1.514
C5-F8   1.411
C1-H9   1.090
C1-H10  1.087
C1-H11  1.091
C2-H12  1.094
C3-H13  1.092
C3-H14  1.090
C3-H15  1.090
C4-H16  1.094
C4-H17  1.094
C6-H18  1.089
C6-H19  1.089
C6-H20  1.089
C7-H21  1.090
C7-H22  1.089
C7-H23  1.087

angle     value (degrees)
C1-C2-C3  110.0
C1-C2-C4  113.0
C3-C2-C4  109.0
C2-C4-C5  118.1
C4-C5-C6  110.6
C4-C5-C7  113.7
C4-C5-F8  107.9
C6-C5-C7  111.5
C6-C5-F8  106.0
C7-C5-F8  106.6

**CC(C)CC(C)(C)N(C)C**

bond     length (Å)
C1-C2    1.525
C2-C3    1.526
C2-C4    1.532
C4-C5    1.541
C5-C6    1.536
C5-C7    1.529
C5-N8    1.480
N8-C9    1.453
N8-C10   1.453
C1-H11   1.093
C1-H12   1.086
C1-H13   1.091
C2-H14   1.093
C3-H15   1.090
C3-H16   1.090
C3-H17   1.092
C4-H18   1.094
C4-H19   1.094
C6-H20   1.090
C6-H21   1.090
C6-H22   1.090
C7-H23   1.089
C7-H24   1.089
C7-H25   1.090
C9-H26   1.086
C9-H27   1.100
C9-H28   1.089
C10-H29  1.086
C10-H30  1.090
C10-H31  1.099

angle      value (degrees)
C1-C2-C3   109.5
C1-C2-C4   113.4
C3-C2-C4   109.0
C2-C4-C5   118.8
C4-C5-C6   107.4
C4-C5-C7   108.6
C4-C5-N8   110.8
C6-C5-C7   108.3
C6-C5-N8   112.6
C7-C5-N8   109.0
C5-N8-C9   114.6
C5-N8-C10  113.9
C9-N8-C10  108.7

**CC(C)CC(C)(C)[N+](=O)[O-]**

bond    length (Å)
C1-C2   1.525
C2-C3   1.525
C2-C4   1.529
C4-C5   1.530
C5-C6   1.515
C5-C7   1.525
C5-N8   1.531
N8=O9   1.221
N8-O10  1.221
C1-H11  1.091
C1-H12  1.089
C1-H13  1.090
C2-H14  1.093
C3-H15  1.091
C3-H16  1.090
C3-H17  1.089
C4-H18  1.093
C4-H19  1.091
C6-H20  1.087
C6-H21  1.090
C6-H22  1.086
C7-H23  1.089
C7-H24  1.089
C7-H25  1.088

angle      value (degrees)
C1-C2-C3   110.0
C1-C2-C4   108.6
C3-C2-C4   113.2
C2-C4-C5   117.9
C4-C5-C6   113.2
C4-C5-C7   109.8
C4-C5-N8   108.9
C6-C5-C7   111.1
C6-C5-N8   109.0
C7-C5-N8   104.4
C5-N8-O9   118.5
C5-N8-O10  116.9
O9-N8-O10  124.5